**Isomers of C12H10ClN, calculated (gas phase, 298.15 K, ±0.2 kcal/mol)**

isomer	ΔH relative to the lowest isomer listed (kcal/mol)
C=C(/C=C/c1ccc(C#N)cc1)CCl	0.0
C=C(/C=C\c1ccc(C#N)cc1)CCl	4.3